Electron affinities of radicals, computed (gas phase, 298.15 K, ±0.5 kcal/mol)

| radical | anion | electron affinity (kcal/mol) |
| --- | --- | --- |
| C1COC2C[N]C2C1 | C1COC2C[N-]C2C1 | 18.6 |